Bond dissociation enthalpies, computed (isolated molecules, 298.15 K, some bonds left out, ±1.9 kJ/mol)

**C=COCSC**

bond,radicals formed,bond dissociation enthalpy (kJ/mol)
C-O,C=C[O] + [CH2]SC,241
C-S,[CH2]OC=C + C[S],298
C-S,C=COC[S] + [CH3] (methyl radical),308
C-H,C=CO[CH]SC + [H] (hydrogen atom),391
C-H,[CH2]SCOC=C + [H] (hydrogen atom),397
C-O,[CH]=C (vinyl radical) + CSC[O],411
C-H,C=[C]OCSC + [H] (hydrogen atom),457
C-H,[CH]=COCSC + [H] (hydrogen atom),470

**CCC1CCC(CO)C1**

bond,radicals formed,bond dissociation enthalpy (kJ/mol)
C-C,CCC1C[CH]CC1 + [CH2]O,347
C-C,[CH2]C (ethyl radical) + OCC1C[CH]CC1,357
C-C,[CH3] (methyl radical) + [CH2]C1CCC(CO)C1,374
C-O,[CH2]C1CCC(CC)C1 + [OH] (hydroxyl radical),394
C-H,CC[C]1CCC(CO)C1 + [H] (hydrogen atom),398
C-H,CCC1CCC([CH]O)C1 + [H] (hydrogen atom),398
C-H,CCC1CC[C](CO)C1 + [H] (hydrogen atom),399
C-H,CCC1C[CH]C(CO)C1 + [H] (hydrogen atom),401
C-H,CCC1[CH]CC(CO)C1 + [H] (hydrogen atom),404
C-H,CCC1[CH]C(CO)CC1 + [H] (hydrogen atom),405
C-H,C[CH]C1CCC(CO)C1 + [H] (hydrogen atom),413
C-H,[CH2]CC1CCC(CO)C1 + [H] (hydrogen atom),424
O-H,CCC1CCC(C[O])C1 + [H] (hydrogen atom),438

**O=CC1C=C1**

bond,radicals formed,bond dissociation enthalpy (kJ/mol)
C-C,[CH]=O (formyl radical) + [CH]1C=C1,366
C-H,O=[C]C1C=C1 + [H] (hydrogen atom),377
C-H,O=C[C]1C=C1 + [H] (hydrogen atom),388
C-H,O=CC1[C]=C1 + [H] (hydrogen atom),461

**CC(CCO)OO**

bond,radicals formed,bond dissociation enthalpy (kJ/mol)
O-O,CC([O])CCO + [OH] (hydroxyl radical),190
C-O,C[CH]CCO + [O]O,306
O-H,CC(CCO)O[O] + [H] (hydrogen atom),357
C-C,[CH2]C(C)OO + [CH2]O,373
C-H,CC(C[CH]O)OO + [H] (hydrogen atom),400
C-O,[CH2]CC(C)OO + [OH] (hydroxyl radical),402
C-H,CC([CH]CO)OO + [H] (hydrogen atom),417
C-H,[CH2]C(CCO)OO + [H] (hydrogen atom),429
O-H,CC(CC[O])OO + [H] (hydrogen atom),441

**CC(C)CC(O)N=O**

bond,radicals formed,bond dissociation enthalpy (kJ/mol)
C-N,CC(C)C[CH]O + [N]=O,175
C-C,[CH2]C(C)C + O=N[CH]O,268
C-H,CC(C)C[C](O)N=O + [H] (hydrogen atom),279
C-O,CC(C)C[CH]N=O + [OH] (hydroxyl radical),294
C-C,C[CH]C (isopropyl radical) + [CH2]C(O)N=O,369
C-C,[CH3] (methyl radical) + C[CH]CC(O)N=O,371
C-H,C[C](C)CC(O)N=O + [H] (hydrogen atom),404
C-H,CC(C)[CH]C(O)N=O + [H] (hydrogen atom),414
C-H,[CH2]C(C)CC(O)N=O + [H] (hydrogen atom),427

**O=CCC(=O)OCCl**

bond,radicals formed,bond dissociation enthalpy (kJ/mol)
C-C,[CH]=O (formyl radical) + [CH2]C(=O)OCCl,323
C-Cl,[CH2]OC(=O)CC=O + [Cl] (chlorine atom),345
C-C,[CH2]C=O + O=[C]OCCl,356
C-O,[O]C(=O)CC=O + [CH2]Cl,366
C-H,O=[C]CC(=O)OCCl + [H] (hydrogen atom),376
C-H,O=C[CH]C(=O)OCCl + [H] (hydrogen atom),390
C-O,O=[C]CC=O + [O]CCl,403
C-H,O=CCC(=O)O[CH]Cl + [H] (hydrogen atom),414